**Conformers (computed, isolated molecules, atoms numbered as in the SMILES, hydrogens last, ±0.1 kcal/mol)**

C[C@](C(=O)c1cnsc1)(c1c(C(=O)O)c[nH]c1F)[N+](=O)[O-]

conformer: shape | ΔE (kcal/mol)
1: C1-C2-C3-O4 -14°; C2-C3-C5-C6 -171°; C1-C2-C10-C11 -66°; C10-C11-C12-O13 8°; C11-C12-O14-H27 -179° | 0.00
2: C1-C2-C3-O4 30°; C2-C3-C5-C6 153°; C1-C2-C10-C11 74°; C10-C11-C12-O13 -2°; C11-C12-O14-H27 -180° | 0.24
3: C1-C2-C3-O4 -7°; C2-C3-C5-C6 14°; C1-C2-C10-C11 -72°; C10-C11-C12-O13 -169°; C11-C12-O14-H27 -178° | 2.10
4: C1-C2-C3-O4 25°; C2-C3-C5-C6 162°; C1-C2-C10-C11 78°; C10-C11-C12-O13 173°; C11-C12-O14-H27 179° | 2.25

NCCCCC(F)(F)F

1: H10-N1-C2-C3 -70°; N1-C2-C3-C4 -63°; C2-C3-C4-C5 179°; C3-C4-C5-C6 -179°; C4-C5-C6-F7 -59° | 0.00
2: H10-N1-C2-C3 66°; N1-C2-C3-C4 178°; C2-C3-C4-C5 179°; C3-C4-C5-C6 -180°; C4-C5-C6-F7 -60° | 0.03
3: H10-N1-C2-C3 -63°; N1-C2-C3-C4 63°; C2-C3-C4-C5 178°; C3-C4-C5-C6 -180°; C4-C5-C6-F7 -60° | 0.34
4: H10-N1-C2-C3 64°; N1-C2-C3-C4 54°; C2-C3-C4-C5 54°; C3-C4-C5-C6 64°; C4-C5-C6-F7 -69° | 0.35
5: H10-N1-C2-C3 179°; N1-C2-C3-C4 178°; C2-C3-C4-C5 67°; C3-C4-C5-C6 177°; C4-C5-C6-F7 61° | 0.56

C=C[C@H]1CC[C@H](OC(C)=O)C[C@H]1Br

1: C1-C2-C3-C4 123°; C5-C6-O7-C8 81°; C6-O7-C8-C9 -179°; C2 on C3 equatorial; O7 on C6 equatorial; Br13 on C12 axial | 0.00
2: C1-C2-C3-C4 2°; C5-C6-O7-C8 81°; C6-O7-C8-C9 180°; C2 on C3 equatorial; O7 on C6 equatorial; Br13 on C12 axial | 0.61
3: C1-C2-C3-C4 15°; C5-C6-O7-C8 157°; C6-O7-C8-C9 179°; C2 on C3 axial; O7 on C6 axial; Br13 on C12 equatorial | 1.38
4: C1-C2-C3-C4 113°; C5-C6-O7-C8 156°; C6-O7-C8-C9 180°; C2 on C3 axial; O7 on C6 axial; Br13 on C12 equatorial | 1.52
5: C1-C2-C3-C4 -137°; C5-C6-O7-C8 157°; C6-O7-C8-C9 180°; C2 on C3 equatorial; O7 on C6 equatorial; Br13 on C12 axial | 2.01

C=C[C@H]1CC[C@H](OC(C)=O)C[C@@H]1Br

1: C1-C2-C3-C4 114°; C5-C6-O7-C8 157°; C6-O7-C8-C9 179°; C2 on C3 equatorial; O7 on C6 equatorial; Br13 on C12 equatorial | 0.00
2: C1-C2-C3-C4 -4°; C5-C6-O7-C8 157°; C6-O7-C8-C9 179°; C2 on C3 equatorial; O7 on C6 equatorial; Br13 on C12 equatorial | 0.33
3: C1-C2-C3-C4 -108°; C5-C6-O7-C8 82°; C6-O7-C8-C9 -179°; C2 on C3 equatorial; O7 on C6 equatorial; Br13 on C12 equatorial | 1.23
4: C1-C2-C3-C4 114°; C5-C6-O7-C8 -63°; C6-O7-C8-C9 180°; C2 on C3 equatorial; O7 on C6 equatorial; Br13 on C12 equatorial | 2.70
5: C1-C2-C3-C4 -5°; C5-C6-O7-C8 -63°; C6-O7-C8-C9 180°; C2 on C3 equatorial; O7 on C6 equatorial; Br13 on C12 equatorial | 3.04

C=C[C@H]1CC[C@@H](OC(C)=O)C[C@H]1Br

1: C1-C2-C3-C4 112°; C5-C6-O7-C8 -82°; C6-O7-C8-C9 -179°; C2 on C3 axial; O7 on C6 equatorial; Br13 on C12 equatorial | 0.00
2: C1-C2-C3-C4 14°; C5-C6-O7-C8 -82°; C6-O7-C8-C9 179°; C2 on C3 axial; O7 on C6 equatorial; Br13 on C12 equatorial | 0.03
3: C1-C2-C3-C4 0°; C5-C6-O7-C8 -165°; C6-O7-C8-C9 -176°; C2 on C3 equatorial; O7 on C6 axial; Br13 on C12 axial | 0.20
4: C1-C2-C3-C4 1°; C5-C6-O7-C8 -81°; C6-O7-C8-C9 179°; C2 on C3 equatorial; O7 on C6 axial; Br13 on C12 axial | 1.35
5: C1-C2-C3-C4 -141°; C5-C6-O7-C8 -164°; C6-O7-C8-C9 -176°; C2 on C3 equatorial; O7 on C6 axial; Br13 on C12 axial | 1.44

C=C[C@H]1CC[C@@H](OC(C)=O)C[C@@H]1Br

1: C1-C2-C3-C4 114°; C5-C6-O7-C8 -157°; C6-O7-C8-C9 -179°; C2 on C3 equatorial; O7 on C6 axial; Br13 on C12 equatorial | 0.00
2: C1-C2-C3-C4 -5°; C5-C6-O7-C8 -81°; C6-O7-C8-C9 179°; C2 on C3 equatorial; O7 on C6 axial; Br13 on C12 equatorial | 0.18
3: C1-C2-C3-C4 123°; C5-C6-O7-C8 -158°; C6-O7-C8-C9 180°; C2 on C3 axial; O7 on C6 equatorial; Br13 on C12 axial | 1.42
4: C1-C2-C3-C4 -132°; C5-C6-O7-C8 -81°; C6-O7-C8-C9 -180°; C2 on C3 axial; O7 on C6 equatorial; Br13 on C12 axial | 1.57
5: C1-C2-C3-C4 -131°; C5-C6-O7-C8 64°; C6-O7-C8-C9 -179°; C2 on C3 axial; O7 on C6 equatorial; Br13 on C12 axial | 3.97